Conformers of C/N=C(\CN(C)C)OC (calculated, isolated molecules, atoms numbered as in the SMILES, hydrogens last, from a machine-learned potential, ±0.4 kJ/mol):

conformer	shape	ΔE (kJ/mol)
1	N2-C3-C4-N5 -63°; C3-C4-N5-C6 -64°; N2-C3-O8-C9 -1°	0.0
2	N2-C3-C4-N5 -93°; C3-C4-N5-C6 64°; N2-C3-O8-C9 1°	5.1
3	N2-C3-C4-N5 112°; C3-C4-N5-C6 -66°; N2-C3-O8-C9 -2°	8.0